A relaxed molecule: calculated positions (Å); atoms in the order of the SMILES, hydrogens last

## CC(=O)Nc1cccc(/C=C\[N+](=O)[O-])c1

25
CC(=O)Nc1cccc(/C=C\[N+](=O)[O-])c1
C 2.978 -0.461 3.041
C 1.521 -0.674 2.707
O 0.748 -1.180 3.496
N 1.169 -0.270 1.445
C -0.084 -0.351 0.819
C -1.249 -0.748 1.481
C -2.443 -0.787 0.774
C -2.495 -0.437 -0.567
C -1.336 -0.013 -1.228
C -1.475 0.312 -2.650
C -0.766 1.037 -3.522
N 0.427 1.817 -3.246
O 0.596 2.290 -2.131
O 1.187 1.970 -4.196
C -0.134 0.010 -0.526
H 3.048 -0.146 4.077
H 3.461 0.275 2.402
H 3.500 -1.411 2.942
H 1.902 0.132 0.887
H -1.204 -1.026 2.520
H -3.345 -1.103 1.280
H -3.431 -0.485 -1.107
H -2.343 -0.147 -3.111
H -1.015 1.085 -4.569
H 0.779 0.312 -1.017